Calculated geometry and vibrations (isolated molecules, Å, at the energy minimum):

**C=C(F)CO/C=C/c1cccs1, C9H9FOS**

Frequencies (harmonic, cm-1): 21, 46, 58, 99, 121, 197, 246, 276, 335, 383, 423, 458, 482, 512, 564, 583, 647, 699, 734, 751, 779, 807, 845, 871, 873, 889, 910, 943, 956, 1008, 1058, 1064, 1099, 1193, 1245, 1249, 1265, 1302, 1322, 1363, 1395, 1411, 1426, 1482, 1502, 1566, 1697, 1746, 3036, 3103, 3186, 3191, 3197, 3208, 3226, 3256, 3290
Zero-point energy: 99.5 kcal/mol
Entropy at 298.15 K (vibrations below 60 cm^-1 counted as 60): 452.2 J/(mol K)
Rotational constants (GHz): 1.957, 0.355, 0.324

21
C9H9FOS
C 2.143 1.337 1.686
H 1.532 0.452 3.508
C 1.794 2.428 1.028
C 1.280 0.383 2.451
H -3.695 -1.518 -3.137
H 2.535 3.034 0.534
H -1.811 0.425 1.347
H 1.483 -0.639 2.122
C -1.506 -1.716 -3.059
H 0.848 -0.474 0.071
H 0.754 2.705 0.989
C -2.756 -1.382 -2.630
C -0.749 0.242 1.247
H 0.555 -1.557 -2.256
O -0.094 0.680 2.354
C -0.501 -1.379 -2.112
C -1.000 -0.795 -0.976
F 3.435 0.952 1.758
H -1.308 -2.181 -4.012
C -0.221 -0.337 0.162
S -2.719 -0.661 -1.073

**C=C(F)CO/C=C\c1cccs1, C9H9FOS**

Frequencies (harmonic, cm-1): 20, 33, 58, 89, 121, 165, 194, 252, 324, 428, 437, 456, 501, 541, 551, 602, 672, 706, 743, 749, 759, 787, 837, 873, 880, 911, 912, 916, 962, 1037, 1057, 1071, 1098, 1163, 1228, 1248, 1260, 1264, 1295, 1372, 1409, 1426, 1452, 1480, 1511, 1559, 1707, 1748, 3011, 3054, 3172, 3184, 3203, 3208, 3225, 3253, 3290
Zero-point energy: 99.3 kcal/mol
Entropy at 298.15 K (vibrations below 60 cm^-1 counted as 60): 454.9 J/(mol K)
Rotational constants (GHz): 2.002, 0.400, 0.337

21
C9H9FOS
C 0.472 -2.913 1.480
C 1.821 2.211 -1.621
C 2.550 1.118 -1.750
H -0.210 2.772 -1.843
H -1.924 1.926 -0.569
C -1.838 0.052 0.422
H -2.751 -2.162 1.876
C 0.445 2.358 -1.070
H 3.542 1.169 -2.171
C -1.139 -1.125 0.890
C -1.706 -2.155 1.606
C -0.786 -3.177 1.945
S 0.543 -1.427 0.635
H -2.893 0.104 0.653
C -1.323 1.078 -0.265
H 0.467 3.061 -0.231
H -1.043 -4.062 2.506
F 2.290 3.415 -2.010
H 2.142 0.175 -1.426
H 1.360 -3.512 1.593
O -0.019 1.094 -0.648

**C#C[C@@]1(C(C)C)CCCCS1, C10H16S**

Frequencies (harmonic, cm-1): 67, 99, 133, 140, 186, 215, 228, 240, 287, 308, 362, 366, 387, 392, 444, 479, 500, 602, 627, 635, 649, 701, 789, 844, 864, 887, 921, 937, 965, 979, 990, 1032, 1067, 1076, 1119, 1144, 1156, 1207, 1209, 1227, 1285, 1293, 1328, 1353, 1357, 1376, 1383, 1402, 1408, 1425, 1468, 1476, 1486, 1497, 1498, 1499, 1513, 1522, 2157, 3030, 3030, 3033, 3035, 3039, 3041, 3043, 3075, 3085, 3093, 3106, 3110, 3116, 3128, 3130, 3460
Zero-point energy: 148.3 kcal/mol
Entropy at 298.15 K (vibrations below 60 cm^-1 counted as 60): 444.8 J/(mol K)
Rotational constants (GHz): 1.420, 0.778, 0.725

27
C10H16S
C -0.778 1.231 -0.065
H -0.184 -0.958 3.742
C -0.925 -0.217 -2.662
H 2.279 0.662 -1.710
H 0.461 -2.069 2.535
H 1.828 0.713 0.362
H 0.404 0.977 2.337
H -1.824 3.218 0.256
S -1.212 -1.424 0.194
H -1.682 -0.944 -2.378
H -1.895 -0.168 2.108
H 1.822 0.005 2.678
H -0.617 -0.428 -3.686
H -2.008 -1.914 2.334
C 0.292 -0.257 -1.743
H 0.735 -1.256 -1.788
C 1.324 0.761 -2.222
C -1.329 2.290 0.112
C 1.163 -0.102 0.646
C 0.873 0.010 2.140
H 0.955 1.777 -2.075
C -0.024 -1.100 2.670
H 1.504 0.620 -3.287
C -0.084 -0.044 -0.253
H -1.382 0.773 -2.642
H 1.673 -1.044 0.432
C -1.369 -1.113 1.965